Acidities, calculated (isolated molecules, 298.15 K, machine-learned potential, ±0.03 eV):

**NCC1NC1Cc1ccccc1**

ion formed: atom, deprotonation enthalpy (eV)
NCC1[N-]C1Cc1ccccc1: N, 16.350
[NH-]CC1NC1Cc1ccccc1: N, 16.655

**CS(=O)(=O)c1cccc(C=CCO)c1**

[CH2-]S(=O)(=O)c1cccc(C=CCO)c1: C, 15.626
CS(=O)(=O)c1cccc(C=CC[O-])c1: O, 15.723

**CC(C)(C)c1ccc2ccc(S)nc2c1**

CC(C)(C)c1ccc2ccc([S-])nc2c1: S, 14.576

**OC(C=CCCl)C1CCC1**

[O-]C(C=CCCl)C1CCC1: O, 15.695

**COC(=O)C1CCN(C#N)CC1**

COC(=O)[C-]1CCN(C#N)CC1: C, 15.558

**CC(=O)c1ccncc1SC1(CCO)CCCNC1**

[CH2-]C(=O)c1ccncc1SC1(CCO)CCCNC1: C, 15.140
CC(=O)c1ccncc1SC1(CC[O-])CCCNC1: O, 15.753

**COC1CCC(Cc2nncs2)C(NC(C)=O)N1**

COC1CCC(Cc2nncs2)C([N-]C(C)=O)N1: N, 15.001
COC1CCC(Cc2nncs2)C(NC(C)=O)[N-]1: N, 15.744
[CH2-]C(=O)NC1NC(OC)CCC1Cc1nncs1: C, 15.867